**Bond strengths of C#CCC1C=CCCC1 (computed, gas phase, 298.15 K, ±2 kJ/mol)**

| bond | radicals formed | bond dissociation enthalpy (kJ/mol) |
| --- | --- | --- |
| C-C | [C]#C + [CH2]C1C=CCCC1 | 528 |
| C-C | C#C[CH2] + [CH]1C=CCCC1 | 264 |
| C-H | [C]#CCC1C=CCCC1 + [H] (hydrogen atom) | 557 |
| C-H | C#C[CH]C1C=CCCC1 + [H] (hydrogen atom) | 375 |
| C-H | C#CC[C]1C=CCCC1 + [H] (hydrogen atom) | 348 |
| C-H | C#CCC1[C]=CCCC1 + [H] (hydrogen atom) | 458 |
| C-H | C#CCC1C=[C]CCC1 + [H] (hydrogen atom) | 457 |
| C-H | C#CCC1C=C[CH]CC1 + [H] (hydrogen atom) | 351 |
| C-H | C#CCC1C=CC[CH]C1 + [H] (hydrogen atom) | 413 |
| C-H | C#CCC1[CH]CCC=C1 + [H] (hydrogen atom) | 415 |